Distorted molecules, calculated positions (Å), relaxed positions (Å), forces (eV/Å, ±0.009) and work on the way back, half of force times distance (eV). Atoms in the order of the SMILES, hydrogens last

CC#C[C@H]1C[C@H]1/C=C/CO:

atom  x (Å)   y (Å)   z (Å)   x0 (Å)  y0 (Å)  z0 (Å)  Fx (eV/Å)  Fy (eV/Å)  Fz (eV/Å)  work (eV)
C1    -0.426  0.462   3.708   -0.383  0.473   3.688   1.780      1.079      -1.534     0.060
C2    -0.571  0.981   2.303   -0.584  0.953   2.324   0.291      -1.832     4.658      0.073
C3    -0.781  1.379   1.219   -0.756  1.355   1.198   -0.386     1.400      -3.697     0.017
C4    -0.975  1.842   -0.137  -0.955  1.822   -0.149  0.885      -0.700     0.459      0.013
C5    0.192   2.339   -0.949  0.213   2.351   -0.936  1.214      1.513      0.519      0.025
C6    -0.359  1.014   -1.283  -0.387  1.025   -1.320  -2.282     0.991      -1.782     0.070
C7    0.353   -0.209  -1.042  0.357   -0.215  -1.061  0.521      -0.887     -0.204     0.006
C8    0.324   -1.283  -1.834  0.315   -1.294  -1.847  -0.128     -0.540     -0.115     0.004
C9    1.071   -2.575  -1.530  1.063   -2.550  -1.546  -0.907     2.108      1.333      0.019
O10   0.196   -3.638  -1.292  0.186   -3.648  -1.311  -0.469     -0.679     0.168      0.004
H11   0.658   0.573   3.967   0.658   0.583   3.987   -0.933     -0.081     0.061      0.000
H12   -1.012  1.059   4.383   -0.996  1.038   4.387   -0.262     0.071      0.309      -0.002
H13   -0.656  -0.579  3.770   -0.653  -0.578  3.774   -0.369     -0.536     0.051      -0.001
H14   -1.931  2.273   -0.306  -1.911  2.290   -0.335  -0.532     0.267      -0.367     0.002
H15   1.177   2.327   -0.441  1.174   2.329   -0.445  -0.785     0.097      -0.277     0.002
H16   0.044   3.238   -1.590  0.041   3.194   -1.587  0.051      -1.066     0.398      0.024
H17   -1.016  1.044   -2.193  -1.007  1.018   -2.205  0.726      -0.356     0.929      0.002
H18   0.992   -0.239  -0.184  0.973   -0.234  -0.168  0.238      0.018      0.528      0.002
H19   -0.304  -1.292  -2.728  -0.310  -1.298  -2.734  0.120      0.012      0.211      -0.001
H20   1.742   -2.371  -0.681  1.725   -2.389  -0.690  -0.096     -0.243     -0.130     0.004
H21   1.644   -2.813  -2.366  1.676   -2.853  -2.393  1.020      -0.730     -1.322     0.049
H22   -0.453  -3.386  -0.625  -0.436  -3.373  -0.634  0.303      0.094      -0.197     0.004

Sum of the work: 0.377 eV. Energy above the relaxed shape: 0.377 eV

COC/C=C/C=N/[S@](C)=O:

atom  x (Å)   y (Å)   z (Å)   x0 (Å)  y0 (Å)  z0 (Å)  Fx (eV/Å)  Fy (eV/Å)  Fz (eV/Å)  work (eV)
C1    -0.480  -2.706  3.145   -0.496  -2.724  3.171   -0.949     -0.670     1.703      0.036
O2    -0.355  -1.961  2.015   -0.350  -1.930  2.016   -0.074     1.434      -1.135     0.021
C3    -1.460  -1.122  1.834   -1.464  -1.102  1.818   -0.068     0.897      -0.613     0.014
C4    -1.268  -0.273  0.611   -1.271  -0.245  0.616   0.741      0.328      -0.423     0.002
C5    -0.164  -0.251  -0.183  -0.187  -0.268  -0.167  -1.024     -1.345     1.711      0.037
C6    -0.083  0.612   -1.307  -0.083  0.618   -1.311  0.210      0.509      -0.699     0.003
N7    0.944   0.607   -2.071  0.961   0.618   -2.055  0.437      -0.059     0.021      0.004
S8    0.898   1.678   -3.374  0.887   1.689   -3.375  -0.652     0.824      -0.077     0.008
C9    2.394   2.591   -2.851  2.347   2.595   -2.867  -1.931     0.486      -0.461     0.050
O10   -0.263  2.622   -3.271  -0.247  2.623   -3.243  1.014      -0.681     0.049      0.008
H11   -1.361  -3.366  3.059   -1.375  -3.372  3.098   0.221      -0.022     0.209      0.003
H12   0.408   -3.301  3.238   0.395   -3.338  3.254   0.328      -0.281     0.218      0.005
H13   -0.628  -2.078  4.062   -0.591  -2.103  4.066   0.236      -0.387     -0.585     0.008
H14   -1.652  -0.419  2.687   -1.630  -0.463  2.697   0.381      -0.626     -0.261     0.017
H15   -2.387  -1.687  1.694   -2.374  -1.707  1.694   -0.016     -0.256     0.144      0.002
H16   -2.076  0.418   0.394   -2.083  0.438   0.391   -0.059     -0.033     0.018      0.000
H17   0.617   -0.978  0.046   0.635   -0.938  0.038   0.016      0.435      -0.285     0.010
H18   -0.889  1.306   -1.527  -0.915  1.297   -1.521  -0.303     0.091      0.126      0.004
H19   3.180   1.897   -2.837  3.189   1.910   -2.816  1.152      -0.755     0.074      0.001
H20   2.171   3.022   -1.884  2.141   3.039   -1.895  0.103      0.079      0.161      -0.002
H21   2.497   3.353   -3.619  2.515   3.366   -3.614  0.235      0.030      0.107      0.003

Sum of the work: 0.234 eV. Energy above the relaxed shape: 0.231 eV